Calculated electron affinities of radicals (isolated molecules, 298.15 K, ±0.5 kcal/mol)

| radical | anion | electron affinity (kcal/mol) |
| --- | --- | --- |
| [O]C(=O)C1CCCC([N+](=O)[O-])O1 | O=C([O-])C1CCCC([N+](=O)[O-])O1 | 93.5 |